Computed proton affinities (isolated molecules, 298.15 K, ±0.02 eV)

**COc1ccc(C=C=CBr)cc1**

{"ion_formed": "C[OH+]c1ccc(C=C=CBr)cc1", "atom": "O", "proton_affinity_ev": 8.089}

**COc1ccc(C=C=CC(C)C)cc1**

{"ion_formed": "C[OH+]c1ccc(C=C=CC(C)C)cc1", "atom": "O", "proton_affinity_ev": 8.257}